Bonds broken and formed, calculated (gas phase, 298.15 K, bond dissociation enthalpies in kcal/mol, ±0.5 kcal/mol):

CC(CC(=O)O)C(N)=O + C (methane) -> CCC(C)C(N)=O + O=CO (formic acid): ΔH 11.1 kcal/mol
  broken: C-C in CC(CC(=O)O)C(N)=O 95.4, C-H in C (methane) 104.7
  formed: C-C in CCC(C)C(N)=O 90.6, C-H in O=CO (formic acid) 98.4